# Vibrations of FC[C@@H]1C[C@H]1/C=C\c1ccc(C(F)(F)F)cc1, C13H12F4, computed (gas phase, harmonic)

Harmonic vibrations (cm^-1): 4, 32, 38, 58, 94, 101, 137, 166, 202, 237, 270, 289, 354, 370, 386, 407, 419, 482, 491, 553, 569, 584, 612, 640, 692, 730, 753, 782, 817, 820, 858, 877, 889, 893, 980, 983, 989, 991, 1008, 1034, 1040, 1069, 1084, 1090, 1118, 1130, 1150, 1175, 1202, 1206, 1209, 1223, 1228, 1270, 1286, 1330, 1333, 1347, 1359, 1387, 1431, 1443, 1471, 1507, 1517, 1558, 1618, 1665, 1692, 3054, 3109, 3142, 3144, 3165, 3171, 3176, 3183, 3200, 3208, 3214, 3235
Zero-point energy: 584.5 kJ/mol
Entropy at 298.15 K (vibrations below 60 cm^-1 counted as 60): 525.1 J/(mol K)
Rotational constants (GHz): 0.875, 0.210, 0.182